Heats of reaction (computed, gas phase, 298.15 K, ±0.7 kcal/mol)

reaction	ΔH (kcal/mol)	Gibbs energy of reaction (kcal/mol)
FC(F)(F)CCCCCCc1ccccc1 + chlorine, ClCl ⇌ FC(F)(F)CCCCCCc1cccc(Cl)c1 + hydrogen chloride, Cl	-29.7	-29.8
FC(F)(F)CCCCCCc1ccccc1 + chlorine, ClCl ⇌ FC(F)(F)CCC(Cl)CCCc1ccccc1 + hydrogen chloride, Cl	-32.0	-31.8
FC(F)(F)CCCCCCc1ccccc1 + nitric acid, O[N+](=O)[O-] ⇌ O=[N+]([O-])c1ccccc1CCCCCCC(F)(F)F + water, O	-28.0	-27.0
FC(F)(F)CCCCCCc1ccccc1 + nitric acid, O[N+](=O)[O-] ⇌ O=[N+]([O-])c1cccc(CCCCCCC(F)(F)F)c1 + water, O	-30.7	-28.8
FC(F)(F)CCCCCCc1ccccc1 + methane, C ⇌ CCCC(F)(F)F + CCCCc1ccccc1	2.8	-1.6
FC(F)(F)CCCCCCc1ccccc1 + chlorine, ClCl ⇌ FC(F)(F)CCCCCC(Cl)c1ccccc1 + hydrogen chloride, Cl	-29.9	-29.9
FC(F)(F)CCCCCCc1ccccc1 + methane, C ⇌ CCC(F)(F)F + CCCCCc1ccccc1	2.6	-1.4
FC(F)(F)CCCCCCc1ccccc1 + chlorine, ClCl ⇌ FC(F)(F)CCCCCCc1ccc(Cl)cc1 + hydrogen chloride, Cl	-29.3	-28.5
CC(=O)NCC(=O)C=[N+]=[N-] + hydrogen, [H][H] ⇌ CC(=O)NCC(O)C=[N+]=[N-]	-7.3	2.1
CC(=O)NCC(=O)C=[N+]=[N-] + hydrogen cyanide, C#N ⇌ CC(=O)NCC(O)(C#N)C=[N+]=[N-]	-2.3	9.3
CC(=O)NCC(=O)C=[N+]=[N-] + water, O ⇌ CC(=O)NCC(O)(O)C=[N+]=[N-]	-0.2	11.9
CC(=O)NCC(=O)C=[N+]=[N-] + methane, C ⇌ CC(=O)C=[N+]=[N-] + N-methylacetamide, CNC(C)=O	5.0	1.6
CC(=O)NCC(=O)C=[N+]=[N-] + methylamine, CN ⇌ CN=C(C=[N+]=[N-])CNC(C)=O + water, O	-0.2	0.9
CC(=O)NCC(=O)C=[N+]=[N-] + chlorine, ClCl ⇌ CC(=O)NC(Cl)C(=O)C=[N+]=[N-] + hydrogen chloride, Cl	-28.9	-28.1
CC(=O)NCC(=O)C=[N+]=[N-] + water, O ⇌ acetic acid, CC(=O)O + [N-]=[N+]=CC(=O)CN	6.4	4.6
CC(=O)NCC(=O)C=[N+]=[N-] + hydroxylamine, NO ⇌ CC(=O)NCC(C=[N+]=[N-])=NO + water, O	-6.0	-4.6
CC(=O)NC(=O)CC=O + chlorine, ClCl ⇌ O=CCC(=O)NC(=O)CCl + hydrogen chloride, Cl	-25.3	-24.2
CC(=O)NC(=O)CC=O + methane, C ⇌ formaldehyde, C=O + CCC(=O)NC(C)=O	8.7	7.6
CC(=O)NC(=O)CC=O + water, O ⇌ acetamide, CC(N)=O + O=CCC(=O)O	-0.8	-3.7
CC(=O)NC(=O)CC=O + water, O ⇌ acetic acid, CC(=O)O + NC(=O)CC=O	-3.9	-5.5
CC(=O)NC(=O)CC=O + hydrogen, [H][H] ⇌ CC(=O)NC(=O)CCO	-20.3	-10.8
CC(=O)NC(=O)CC=O + methylamine, CN ⇌ CN=CCC(=O)NC(C)=O + water, O	-7.0	-5.2
CC(=O)NC(=O)CC=O + methane, C ⇌ CC(=O)NC=O + propanal, CCC=O	6.4	3.9
CC(=O)NC(=O)CC=O + hydrogen cyanide, C#N ⇌ CC(=O)NC(=O)CC(O)C#N	-15.4	-3.7
NCC(O)C(O)C1CC1 + methane, C ⇌ CC(O)CN + hydroxymethylcyclopropane, OCC1CC1	7.2	4.2
NCC(O)C(O)C1CC1 ⇌ NCC(O)C(=O)C1CC1 + hydrogen, [H][H]	13.3	3.9
NCC(O)C(O)C1CC1 + chlorine, ClCl ⇌ NCC(O)C(O)C1CC1Cl + hydrogen chloride, Cl	-28.8	-28.7
NCC(O)C(O)C1CC1 + chlorine, ClCl ⇌ NCC(O)C(O)C1(Cl)CC1 + hydrogen chloride, Cl	-30.7	-29.4
NCC(O)C(O)C1CC1 ⇌ NCC(=O)C(O)C1CC1 + hydrogen, [H][H]	17.1	7.4
NCC(O)C(O)C1CC1 + hydrogen, [H][H] ⇌ CCCC(O)C(O)CN	-36.2	-28.5
NCC(O)C(O)C1CC1 ⇌ NCC=C(O)C1CC1 + water, O	6.1	-5.7
NCC(O)C(O)C1CC1 + methane, C ⇌ CC(O)C(O)C1CC1 + methylamine, CN	6.1	3.3
CN(C)c1cccnc1C#N + nitric acid, O[N+](=O)[O-] ⇌ CN(C)c1cc([N+](=O)[O-])cnc1C#N + water, O	-27.1	-25.9
CN(C)c1cccnc1C#N + chlorine, ClCl ⇌ CN(CCl)c1cccnc1C#N + hydrogen chloride, Cl	-32.8	-32.2
CN(C)c1cccnc1C#N + water, O ⇌ CN(C)c1cccnc1C(N)=O	-19.5	-7.8
CN(C)c1cccnc1C#N + nitric acid, O[N+](=O)[O-] ⇌ CN(C)c1ccc([N+](=O)[O-])nc1C#N + water, O	-27.6	-26.7
CN(C)c1cccnc1C#N + chlorine, ClCl ⇌ CN(C)c1c(Cl)ccnc1C#N + hydrogen chloride, Cl	-25.2	-24.9
CN(C)c1cccnc1C#N + methane, C ⇌ hydrogen cyanide, C#N + Cc1ncccc1N(C)C	6.0	5.9
CN(C)c1cccnc1C#N + chlorine, ClCl ⇌ CN(C)c1cc(Cl)cnc1C#N + hydrogen chloride, Cl	-28.4	-28.0
C=C(COC=CCC#N)C(F)(F)F + 1,3-butadiene, C=CC=C ⇌ C=C(COC1CC=CCC1CC#N)C(F)(F)F	-41.0	-25.3
C=C(COC=CCC#N)C(F)(F)F + hydrogen, [H][H] ⇌ CC(COC=CCC#N)C(F)(F)F	-33.1	-24.5
C=C(COC=CCC#N)C(F)(F)F + bromine, BrBr ⇌ N#CCC=COCC(Br)(CBr)C(F)(F)F	-23.4	-11.1
C=C(COC=CCC#N)C(F)(F)F + chlorine, ClCl ⇌ C=C(COC=CC(Cl)C#N)C(F)(F)F + hydrogen chloride, Cl	-23.5	-22.8
C=C(COC=CCC#N)C(F)(F)F + hydrogen chloride, Cl ⇌ C=C(COC(Cl)CCC#N)C(F)(F)F	-17.0	-5.9
C=C(COC=CCC#N)C(F)(F)F + methane, C ⇌ C=C(COC=CC)C(F)(F)F + acetonitrile, CC#N	0.7	-1.0
C=C(COC=CCC#N)C(F)(F)F + hydrogen bromide, Br ⇌ C=C(COCC(Br)CC#N)C(F)(F)F	-13.9	-2.5
C=C(COC=CCC#N)C(F)(F)F + hydrogen bromide, Br ⇌ N#CCC=COCC(CBr)C(F)(F)F	-16.7	-5.6